Distorted molecules, calculated positions (nm), relaxed positions (nm), forces (kJ/mol/nm, ±9) and work on the way back, half of force times distance (kJ/mol). Atoms in the order of the SMILES, hydrogens last

CC(=O)N[C@H]1C=C(CC#N)C1:

21
positions, relaxed positions, forces, work
C -0.0709 -0.3408 -0.0865 -0.0758 -0.3581 -0.0896 -2139 -12799 2081 112.7
C -0.0528 -0.2287 -0.1495 -0.0464 -0.2194 -0.1412 2803 10034 884 59.3
O -0.0307 -0.2018 -0.2626 -0.0280 -0.1971 -0.2594 -173 -25 -2044 -3.6
N -0.0458 -0.1207 -0.0448 -0.0434 -0.1212 -0.0465 97 2436 -8819 7.0
C -0.0143 0.0239 -0.0750 -0.0144 0.0158 -0.0782 -1091 -3476 243 13.7
C -0.0858 0.1318 0.0026 -0.0940 0.1214 -0.0043 -637 -3729 -2799 31.7
C 0.0255 0.1766 0.0463 0.0149 0.1789 0.0485 427 2565 1717 2.6
C 0.0308 0.3004 0.1278 0.0371 0.3001 0.1327 2290 -696 2105 12.5
C 0.1028 0.2561 0.2512 0.1079 0.2664 0.2566 3826 -1206 7464 23.7
N 0.1636 0.2293 0.3589 0.1639 0.2368 0.3532 -3986 1597 -7151 25.8
C 0.1135 0.0732 -0.0189 0.1123 0.0799 -0.0117 1023 -2 3842 13.2
H -0.1704 -0.3859 -0.1312 -0.1688 -0.3925 -0.1344 1540 581 903 -2.1
H 0.0062 -0.4409 -0.1154 0.0036 -0.4246 -0.1226 -1823 3144 566 26.0
H -0.0827 -0.3460 0.0221 -0.0843 -0.3629 0.0187 151 451 -383 -3.3
H -0.0482 -0.1440 0.0415 -0.0563 -0.1466 0.0498 -261 -1953 6791 31.8
H -0.0092 0.0289 -0.1792 -0.0155 0.0241 -0.1867 -575 235 -1715 7.7
H -0.1869 0.1403 -0.0019 -0.1998 0.1432 -0.0001 -2574 1109 479 18.6
H 0.1060 0.3695 0.0888 0.0973 0.3735 0.0785 -737 613 -343 6.2
H -0.0654 0.3399 0.1665 -0.0579 0.3472 0.1579 516 -35 -1015 6.2
H 0.1800 0.1247 -0.0778 0.1863 0.1206 -0.0807 1818 401 -1837 7.6
H 0.1654 0.0048 0.0551 0.1616 0.0142 0.0598 -493 756 -969 2.2

Sum of the work: 399.4 kJ/mol. Energy above the relaxed shape: 404.9 kJ/mol

CC(=O)NN[C@H](C(=O)O)C(F)F:

20
positions, relaxed positions, forces, work
C 0.1374 0.0043 -0.3012 0.1370 -0.0045 -0.2998 -1111 -6936 1754 32.0
C 0.1015 -0.0410 -0.1542 0.1095 -0.0430 -0.1568 4896 902 -1962 21.2
O 0.1977 -0.0527 -0.0733 0.1970 -0.0575 -0.0734 -2789 74 -926 0.8
N -0.0260 -0.0604 -0.1351 -0.0219 -0.0604 -0.1258 1498 -941 7333 37.2
N -0.0626 -0.0830 0.0132 -0.0636 -0.0906 0.0035 -161 -6714 -5866 54.0
C -0.0384 0.0131 0.0983 -0.0367 0.0168 0.0974 2579 6215 1955 12.8
C -0.0015 -0.0364 0.2379 -0.0031 -0.0428 0.2324 -845 -7823 -6163 42.7
O 0.0121 -0.1601 0.2513 0.0146 -0.1595 0.2532 152 2743 819 1.8
O 0.0029 0.0537 0.3181 0.0068 0.0527 0.3265 1695 2962 8582 37.9
C -0.1602 0.1072 0.1080 -0.1565 0.1095 0.1091 2805 1101 -904 6.0
F -0.1892 0.1494 -0.0223 -0.1910 0.1534 -0.0148 -5 -33 1242 4.6
F -0.2589 0.0387 0.1534 -0.2630 0.0429 0.1593 -2516 -905 784 5.6
H 0.2082 -0.0695 -0.3443 0.2137 -0.0706 -0.3392 -147 502 561 0.8
H 0.0524 -0.0076 -0.3584 0.0486 -0.0096 -0.3628 -1781 470 -1416 6.0
H 0.1770 0.0915 -0.2972 0.1761 0.0970 -0.3011 2271 5541 33 14.2
H -0.1021 -0.0491 -0.1875 -0.0949 -0.0417 -0.1920 -2931 790 -2651 -1.7
H -0.0124 -0.1746 0.0322 -0.0149 -0.1737 0.0353 -852 1718 226 2.2
H 0.0503 0.0838 0.0662 0.0498 0.0770 0.0676 -1168 -1058 616 4.3
H 0.0313 0.0091 0.4144 0.0298 0.0082 0.4091 -1026 1588 -3241 8.6
H -0.1357 0.1928 0.1749 -0.1372 0.1961 0.1721 -563 -193 -775 1.2

Sum of the work: 292.1 kJ/mol. Energy above the relaxed shape: 285.8 kJ/mol

O=C[C@H]1C[C@@H]1C(F)F:

14
positions, relaxed positions, forces, work
O 0.2313 -0.1650 -0.0266 0.2155 -0.1577 -0.0183 -3867 2843 5514 63.8
C 0.1653 -0.1062 0.0819 0.1658 -0.1009 0.0763 5072 -1622 -3137 5.8
C 0.0777 0.0038 0.0789 0.0604 0.0020 0.0630 -1554 -696 -5017 54.0
C 0.0503 0.0810 -0.0607 0.0652 0.0906 -0.0598 12725 10493 -2390 144.1
C -0.0240 -0.0175 -0.0536 -0.0372 -0.0165 -0.0508 -9964 -6453 1925 65.2
C -0.1753 0.0283 -0.0272 -0.1803 0.0180 -0.0278 1076 -3267 -714 14.3
F -0.1776 0.1304 0.0643 -0.1914 0.1297 0.0492 -664 -812 -1463 15.9
F -0.2371 -0.0841 0.0276 -0.2423 -0.0826 0.0394 -96 1213 71 1.6
H 0.2052 -0.1153 0.1880 0.1982 -0.1244 0.1790 -270 -975 -1170 10.6
H 0.0169 0.0464 0.1495 0.0224 0.0455 0.1541 -613 435 2198 3.2
H 0.0362 0.1987 -0.0419 0.0334 0.1927 -0.0461 -344 -2978 -555 10.6
H 0.1502 0.0625 -0.1372 0.1478 0.0732 -0.1270 -2495 766 2239 18.5
H -0.0201 -0.1072 -0.1138 -0.0214 -0.1049 -0.1110 384 -73 269 0.0
H -0.2260 0.0352 -0.1331 -0.2361 0.0355 -0.1198 607 1127 2228 11.9

Sum of the work: 419.6 kJ/mol. Energy above the relaxed shape: 431.9 kJ/mol

CC#Cc1ccnc(CF)n1:

18
positions, relaxed positions, forces, work
C 0.2647 0.1167 -0.2978 0.2647 0.1167 -0.2978 19 -10 -12 0.0
C 0.1781 0.0632 -0.1937 0.1781 0.0632 -0.1937 12 5 -14 0.0
C 0.1052 0.0209 -0.1073 0.1052 0.0209 -0.1073 -15 -17 25 0.0
C 0.0199 -0.0320 -0.0053 0.0199 -0.0320 -0.0053 -11 -5 -24 0.0
C 0.0267 -0.1664 0.0311 0.0267 -0.1664 0.0311 12 -16 13 0.0
C -0.0582 -0.2086 0.1320 -0.0582 -0.2086 0.1320 -4 9 -34 0.0
N -0.1442 -0.1264 0.1923 -0.1442 -0.1264 0.1923 -2 -33 -22 0.0
C -0.1441 -0.0002 0.1488 -0.1441 -0.0002 0.1488 409 10 145 0.0
C -0.2444 0.0924 0.2113 -0.2444 0.0924 0.2113 3445 463 2019 0.0
F -0.3554 0.0804 0.1496 -0.3651 0.0794 0.1442 -4557 -490 -2530 29.2
N -0.0662 0.0520 0.0539 -0.0662 0.0520 0.0539 5 -29 -17 0.0
H 0.2052 0.1533 -0.3813 0.2052 0.1533 -0.3813 -2 6 -6 0.0
H 0.3238 0.1995 -0.2593 0.3238 0.1995 -0.2593 -2 10 5 0.0
H 0.3327 0.0403 -0.3349 0.3327 0.0403 -0.3349 -9 -1 4 0.0
H 0.0960 -0.2336 -0.0170 0.0960 -0.2336 -0.0170 3 0 3 0.0
H -0.0576 -0.3113 0.1661 -0.0576 -0.3113 0.1661 5 -10 2 0.0
H -0.2610 0.0653 0.3152 -0.2610 0.0653 0.3152 335 24 256 0.0
H -0.2115 0.1955 0.2016 -0.2115 0.1955 0.2016 356 83 187 0.0

Sum of the work: 29.2 kJ/mol. Energy above the relaxed shape: 26.1 kJ/mol